## Isomers (calculated, gas phase, 298.15 K)

### C11H15N (±0.01 eV)

isomer	ΔH relative to the lowest isomer listed (eV)
NC/C=C\CCc1ccccc1	0.000
NC/C=C/CCc1ccccc1	0.001

### C10H13NS2 (±0.01 eV)

isomer	ΔH relative to the lowest isomer listed (eV)
CS[C@H]1CC[C@@H]2c3scnc3[C@@H]2C1	0.000
CS[C@H]1CC[C@H]2c3scnc3[C@H]2C1	0.058
CS[C@H]1CC[C@@H]2c3scnc3[C@H]2C1	0.566
CS[C@H]1CC[C@H]2c3scnc3[C@@H]2C1	0.593

### C6H9ClO2 (±0.008 eV)

isomer	ΔH relative to the lowest isomer listed (eV)
CC(=O)C[C@H](O)/C=C\Cl	0.000
CC(=O)C[C@H](O)/C=C/Cl	0.009

### C21H31NS2 (±0.015 eV)

isomer	ΔH relative to the lowest isomer listed (eV)
c1cc(SCC2CCC2)c(S[C@H]2C[C@H]3CC[C@H]3[C@H]3CCCC[C@@H]32)[nH]1	0.000
c1cc(SCC2CCC2)c(S[C@H]2C[C@H]3CC[C@@H]3[C@H]3CCCC[C@@H]32)[nH]1	0.240
c1cc(SCC2CCC2)c(S[C@H]2C[C@H]3CC[C@H]3[C@H]3CCCC[C@H]32)[nH]1	0.321
c1cc(SCC2CCC2)c(S[C@H]2C[C@H]3CC[C@@H]3[C@@H]3CCCC[C@@H]32)[nH]1	0.385

### C9H11FO2S (±0.02 eV)

isomer	ΔH relative to the lowest isomer listed (eV)
CS(=O)(=O)[C@H](F)Cc1ccccc1	0.000
Fc1ccc(COCOCS)cc1	0.540
C[S@](=O)COCc1ccc(F)cc1	0.966
C[S@](=O)[C@H](F)COc1ccccc1	0.993

### C6H10BrNO (±0.018 eV)

isomer	ΔH relative to the lowest isomer listed (eV)
CCN1C[C@H](Br)CC1=O	0.000
O=CN1CCCC[C@H]1Br	0.007
C[C@H]1[C@H](Br)C[C@@H]1C(N)=O	0.381

### C7H12O (±0.016 eV)

isomer	ΔH relative to the lowest isomer listed (eV)
CC(=O)CC1CCC1	0.000
OC[C@H]1[C@@H]2CCC[C@H]12	0.162
CC[C@H]1CC[C@@H]1C=O	0.200
C=C(C)[C@H]1CC[C@@H]1O	0.528
C=CC[C@H]1CC[C@@H]1O	0.651
C[C@H]1CC[C@@H]1[C@@H]1CO1	1.147

### C9H18O2S (±0.01 eV)

isomer	ΔH relative to the lowest isomer listed (eV)
CC[C@H]1CCCC[C@@H]1S(C)(=O)=O	0.000
CC[C@H]1CCCC[C@H]1S(C)(=O)=O	0.017